Distorted molecules, computed positions (Å), relaxed positions (Å), forces (eV/Å, ±0.009) and work on the way back, half of force times distance (eV). Atoms in the order of the SMILES, hydrogens last

**O=CC[C@H](Cc1ccccc1)B(O)O**

27
positions, relaxed positions, forces, work
O -3.130 1.485 -0.799 -3.271 1.514 -0.837 -13.293 -1.569 8.102 0.760
C -2.256 1.570 -1.423 -2.200 1.672 -1.380 12.982 6.828 -8.917 0.520
C -1.005 0.916 -1.252 -1.018 0.781 -1.151 2.598 -5.627 1.517 0.440
C -1.285 -0.213 -0.076 -1.274 -0.257 -0.065 1.224 -1.319 -2.181 0.024
C -0.064 -1.175 0.025 -0.059 -1.195 0.096 -0.736 -1.489 2.701 0.109
C 1.181 -0.531 0.472 1.204 -0.464 0.464 3.028 3.241 -0.294 0.145
C 1.408 0.159 1.772 1.362 0.076 1.742 -1.294 -2.197 -1.082 0.137
C 2.595 0.826 2.103 2.507 0.787 2.080 -0.885 -0.325 -1.583 0.063
C 3.567 1.052 1.054 3.517 0.970 1.141 -3.368 -1.950 2.309 0.265
C 3.353 0.419 -0.140 3.374 0.435 -0.133 2.480 0.225 -4.211 0.013
C 2.196 -0.295 -0.538 2.225 -0.277 -0.466 -0.697 -0.177 2.667 0.084
B -2.526 -1.172 -0.309 -2.566 -1.111 -0.390 -2.835 1.210 2.867 -0.023
O -3.628 -1.500 0.591 -3.487 -1.506 0.537 -0.192 -6.089 -10.367 0.285
O -2.767 -1.464 -1.525 -2.703 -1.581 -1.663 -2.387 -3.299 -6.170 0.542
H -1.976 2.556 -2.146 -2.057 2.504 -2.091 -1.496 -1.602 0.465 0.115
H -0.018 1.386 -0.905 -0.152 1.412 -0.929 -1.854 0.308 -0.899 0.139
H -0.803 0.342 -2.224 -0.797 0.296 -2.109 0.021 0.746 1.207 0.052
H -1.400 0.264 0.846 -1.419 0.274 0.881 0.044 1.081 1.510 0.031
H 0.181 -1.691 -0.902 0.094 -1.740 -0.838 -0.522 -0.103 -0.024 0.024
H -0.298 -1.984 0.870 -0.282 -1.939 0.864 0.208 1.260 -1.840 0.036
H 0.568 -0.052 2.490 0.582 -0.066 2.479 1.173 0.522 -0.369 0.007
H 2.745 1.178 3.126 2.613 1.194 3.076 -0.006 0.078 -0.492 0.013
H 4.353 1.557 1.477 4.410 1.521 1.403 2.445 1.129 -0.390 0.064
H 4.198 0.498 -1.022 4.156 0.568 -0.868 -2.068 0.001 2.403 0.228
H 2.090 -0.721 -1.545 2.120 -0.695 -1.459 0.186 0.240 0.546 0.029
H -3.400 -1.036 1.221 -3.378 -1.072 1.382 2.551 6.883 10.734 0.768
H -3.584 -2.034 -1.859 -3.503 -2.100 -1.765 2.693 1.998 1.794 0.127

Sum of the work: 4.999 eV. Energy above the relaxed shape: 5.116 eV

**C=CCCOC(=O)CCC#N**

22
positions, relaxed positions, forces, work
C -2.872 -2.768 0.846 -2.861 -2.824 0.934 -15.526 -9.079 10.824 0.645
C -1.856 -2.397 0.534 -1.775 -2.289 0.379 19.003 8.611 -11.354 2.115
C -0.369 -2.469 0.895 -0.407 -2.360 0.982 -9.456 7.018 6.033 0.825
C 0.094 -1.092 1.367 0.169 -0.995 1.297 6.648 0.082 -3.145 0.363
O 0.324 -0.336 0.083 0.326 -0.297 0.045 -1.814 -4.177 -1.714 -0.051
C 0.782 0.837 0.097 0.806 0.947 0.148 -0.051 0.148 -6.916 -0.169
O 1.101 1.358 1.043 1.092 1.477 1.192 2.550 4.664 7.916 0.856
C 0.982 1.587 -1.300 0.946 1.587 -1.208 -4.169 2.461 3.840 0.252
C 1.618 3.152 -0.987 1.475 3.011 -1.079 -7.614 -4.255 4.310 0.646
C 1.640 3.648 -2.164 1.648 3.629 -2.393 2.967 8.828 -18.316 2.025
N 1.826 4.221 -3.349 1.778 4.094 -3.443 -1.774 -4.832 9.689 -0.106
H -2.793 -3.454 2.144 -2.804 -3.361 1.873 -0.803 1.658 -3.645 0.575
H -3.762 -2.753 0.305 -3.831 -2.744 0.466 -1.452 0.122 -0.062 0.046
H -1.931 -1.761 -0.619 -1.862 -1.759 -0.562 0.411 -1.614 2.909 0.095
H 0.275 -2.700 0.306 0.278 -2.874 0.304 6.913 -3.627 -7.268 0.333
H -0.310 -2.792 1.821 -0.442 -2.933 1.909 0.374 -3.666 4.152 0.416
H 1.297 -1.150 1.845 1.143 -1.069 1.778 -3.544 -0.098 -1.114 0.306
H -0.361 -0.354 1.879 -0.492 -0.417 1.940 -2.432 1.313 2.563 0.196
H 1.728 1.205 -1.840 1.612 0.974 -1.813 2.453 -1.978 -2.388 0.054
H -0.050 1.618 -1.805 -0.025 1.572 -1.703 1.893 0.150 0.374 0.039
H 2.447 3.016 -0.525 2.431 3.013 -0.559 5.495 -0.827 2.892 -0.092
H 0.978 3.843 -0.409 0.794 3.619 -0.488 -0.071 -0.900 0.421 0.091

Sum of the work: 9.461 eV. Energy above the relaxed shape: 10.216 eV